Tautomers, computed (gas phase, 298.15 K, machine-learned potential, ±0.02 eV)

tautomer A: tautomer B; ΔH (A to B) (eV); ΔG (A to B) (eV)
NC(=O)c1cccc(NCCc2ccccc2)c1: N=C(O)c1cccc(NCCc2ccccc2)c1; 0.501; 0.513
CC(C)COC(=O)C(N)Cl: CC(C)COC(O)C(=N)Cl; 0.851; 0.852
CC(C)COC(=O)C(N)Cl: CC(C)COC(O)=C(N)Cl; 1.235; 1.232
CC(=O)Nc1ccc2c(C3CC3)c[nH]c2c1: C=C(O)Nc1ccc2c(C3CC3)c[nH]c2c1; 1.086; 1.109
CC(=O)Nc1ccc2c(C3CC3)c[nH]c2c1: CC(O)=Nc1ccc2c(C3CC3)c[nH]c2c1; 0.475; 0.498
NCCNC(=O)C(N)C(F)(F)F: NCCNC(O)=C(N)C(F)(F)F; 0.818; 0.834
NCCNC(=O)C(N)C(F)(F)F: NCCN=C(O)C(N)C(F)(F)F; 0.475; 0.507
NCCNC(=O)C(N)C(F)(F)F: N=C(C(O)NCCN)C(F)(F)F; 1.156; 1.155
O=[N+]([O-])C1CC(Cl)CO1: [O-][N+](O)=C1CC(Cl)CO1; 0.646; 0.648
O=[N+]([O-])C1CC(Cl)CO1: [O-][NH+](O)C1=CC(Cl)CO1; 1.558; 1.542
CC(C)(C)C1CC(Cc2ccccc2)C(=O)O1: CC(C)(C)C1CC(Cc2ccccc2)=C(O)O1; 1.046; 1.005